Reaction thermochemistry (calculated, isolated molecules, 298.15 K, ±0.7 kcal/mol)

| reaction | type | ΔH (kcal/mol) |
| --- | --- | --- |
| COCOP(=O)(OC)OC + O ⇌ CO + COCOP(=O)(O)OC | hydrolysis of the phosphate | 3.1 |
| COCOP(=O)(OC)OC + ClCl ⇌ COP(=O)(OC)OCOCCl + Cl | chlorination of a saturated carbon | -30.2 |
| COCOP(=O)(OC)OC + O ⇌ COCO + COP(=O)(O)OC | hydrolysis of the phosphate | 1.2 |
| COCOP(=O)(OC)OC + ClCl ⇌ COC(Cl)OP(=O)(OC)OC + Cl | chlorination of a saturated carbon | -30.3 |